# Computed enthalpies of isomers (gas phase, 298.15 K)

## C9H13NO4 (±3 kJ/mol)

isomer,enthalpy above the lowest of these (kJ/mol)
C=CO[C@@H](/C=C\NC(C)=O)C(=O)OC,37.0
C=CO[C@@H](/C=C\NC(C)=O)OC(C)=O,0.0

## C6H13NO3S (±0.9 kJ/mol)

isomer,enthalpy above the lowest of these (kJ/mol)
CO[C@@H]1CCC[C@@H]1S(N)(=O)=O,5.6
CO[C@@H]1CCC[C@H]1S(N)(=O)=O,0.0

## C18H24N2O3S (±4 kJ/mol)

isomer,enthalpy above the lowest of these (kJ/mol)
C(=C/[C@@H]1CC[C@@H](O[C@H]2CCCOC2)[C@@H]2O[C@@H]21)/CSc1cccnn1,441.5
C#Cc1cnc(S(=O)(=O)[C@@H]2CCC[C@@H]3C[C@@H](OCC)CC[C@H]32)cn1,348.2
CO[C@@H](C[C@H]1CCCO1)Oc1cc(NN)c2cccc(SC)c2c1,265.5
C=C[C@@H]1[C@@H](C)[C@H](S)C[C@@H](C)[C@@]1(O)N(C=O)C(=O)Nc1ccccc1,60.2
O=C(N[C@@H]1CCCC[C@H]1OC(=O)[C@@H]1CCCCS1)c1ccncc1,0.0

## C15H22N4O2S (±1.3 kJ/mol)

isomer,enthalpy above the lowest of these (kJ/mol)
O=C(N[C@H]1CCCNC1)[C@H]1CCCC[C@H]1C(=O)c1cnns1,4.4
O=C(N[C@@H]1CCCNC1)[C@H]1CCCC[C@H]1C(=O)c1cnns1,3.1
O=C(N[C@@H]1CCCNC1)[C@@H]1CCCC[C@H]1C(=O)c1cnns1,0.0

## C6H14N2OSi (±0.8 kJ/mol)

isomer,enthalpy above the lowest of these (kJ/mol)
C[Si](C)(C)[N@@]1C[C@H]1C(N)=O,12.5
C[Si](C)(C)[N@@]1C[C@@H]1C(N)=O,0.0

## C13H12O2S (±1.1 kJ/mol)

isomer,enthalpy above the lowest of these (kJ/mol)
C(=C\c1cccs1)/OCOc1ccccc1,8.1
C(=C/c1cccs1)/OCOc1ccccc1,0.0

## C6H4F3NS (±2 kJ/mol)

isomer,enthalpy above the lowest of these (kJ/mol)
FC(F)(F)c1ncccc1S,14.8
FC(F)(F)c1cccnc1S,0.9
FC(F)(F)c1cc(S)ccn1,0.0

## C7H6ClNO2 (±2 kJ/mol)

isomer,enthalpy above the lowest of these (kJ/mol)
COC(=O)c1ccc(Cl)cn1,9.4
CC(=O)Oc1ccc(Cl)nc1,0.0